Reaction enthalpies from bond strengths (computed, gas phase, 298.15 K, bond dissociation enthalpies in kcal/mol, machine-learned potential, ±0.5 kcal/mol)

CC(=N)c1ccc(C#N)cc1 + OO (hydrogen peroxide) -> CC(=NO)c1ccc(C#N)cc1 + O (water): ΔH -39.4 kcal/mol
  broken: N-H in CC(=N)c1ccc(C#N)cc1 92.2, O-O in OO (hydrogen peroxide) 50.1
  formed: N-O in CC(=NO)c1ccc(C#N)cc1 63.1, H-O in O (water) 118.6

CC(=N)c1ccc(C)cc1 + C (methane) -> CN=C(C)c1ccc(C)cc1 + [H][H] (hydrogen): ΔH 19.5 kcal/mol
  broken: N-H in CC(=N)c1ccc(C)cc1 91.4, C-H in C (methane) 104.7
  formed: N-C in CN=C(C)c1ccc(C)cc1 72.5, H-H in [H][H] (hydrogen) 104.1